# Bond strengths, computed (gas phase, 298.15 K, some bonds left out, from a machine-learned potential, ±0.6 kcal/mol)

## CC(CN)c1nn[nH]n1

bond: radicals formed, bond dissociation enthalpy (kcal/mol)
C-C: [CH3] + NC[CH]c1nn[nH]n1, 81.4
C-C: C[CH]c1nn[nH]n1 + [CH2]N, 73.3
C-N: [CH2]C(C)c1nn[nH]n1 + [NH2], 87.4
C-C: C[CH]CN + [c]1nn[nH]n1, 114.6
C-H: [CH2]C(CN)c1nn[nH]n1 + [H], 102.5
C-H: C[C](CN)c1nn[nH]n1 + [H], 89.7
C-H: CC([CH]N)c1nn[nH]n1 + [H], 92.0
N-H: CC(C[NH])c1nn[nH]n1 + [H], 100.4
N-H: CC(CN)C1=N[N]N=N1 + [H], 109.3

## CC(CN)c1nncs1

C-C: [CH3] + NC[CH]c1nncs1, 79.0
C-C: C[CH]c1nncs1 + [CH2]N, 70.9
C-N: [CH2]C(C)c1nncs1 + [NH2], 86.9
C-C: C[CH]CN + [c]1nncs1, 107.1
C-H: [CH2]C(CN)c1nncs1 + [H], 102.3
C-H: C[C](CN)c1nncs1 + [H], 86.7
C-H: CC([CH]N)c1nncs1 + [H], 92.1
N-H: CC(C[NH])c1nncs1 + [H], 99.8
C-H: CC(CN)c1nn[c]s1 + [H], 112.9

## CC(CN=Cc1ccccc1)NNCP(C)Oc1snnc1Cl

C-C: [CH3] + CP(CNN[CH]CN=Cc1ccccc1)Oc1snnc1Cl, 85.3
C-C: C[CH]NNCP(C)Oc1snnc1Cl + [CH2]N=Cc1ccccc1, 70.8
C-N: [CH2]C(C)NNCP(C)Oc1snnc1Cl + [N]=Cc1ccccc1, 81.6
C-C: [CH]=NCC(C)NNCP(C)Oc1snnc1Cl + [c]1ccccc1, 108.6
C-N: C[CH]CN=Cc1ccccc1 + CP(CN[NH])Oc1snnc1Cl, 71.0
N-N: CC([NH])CN=Cc1ccccc1 + CP(C[NH])Oc1snnc1Cl, 64.9
C-N: CC(CN=Cc1ccccc1)N[NH] + [CH2]P(C)Oc1snnc1Cl, 63.5
C-P: [CH2]NNC(C)CN=Cc1ccccc1 + C[P]Oc1snnc1Cl, 67.7
C-P: CC(CN=Cc1ccccc1)NNC[P]Oc1snnc1Cl + [CH3], 75.3
O-P: C[P]CNNC(C)CN=Cc1ccccc1 + [O]c1snnc1Cl, 64.1
C-O: CC(CN=Cc1ccccc1)NNCP(C)[O] + Clc1[c]snn1, 74.4
C-Cl: CC(CN=Cc1ccccc1)NNCP(C)Oc1[c]nns1 + [Cl], 98.9
C-H: [CH2]C(CN=Cc1ccccc1)NNCP(C)Oc1snnc1Cl + [H], 103.0
C-H: C[C](CN=Cc1ccccc1)NNCP(C)Oc1snnc1Cl + [H], 93.2
C-H: CC([CH]N=Cc1ccccc1)NNCP(C)Oc1snnc1Cl + [H], 81.3
C-H: CC(CN=[C]c1ccccc1)NNCP(C)Oc1snnc1Cl + [H], 98.7
C-H: CC(CN=Cc1[c]cccc1)NNCP(C)Oc1snnc1Cl + [H], 113.1
C-H: CC(CN=Cc1c[c]ccc1)NNCP(C)Oc1snnc1Cl + [H], 112.9
C-H: CC(CN=Cc1cc[c]cc1)NNCP(C)Oc1snnc1Cl + [H], 112.9
N-H: CC(CN=Cc1ccccc1)[N]NCP(C)Oc1snnc1Cl + [H], 76.0
N-H: CC(CN=Cc1ccccc1)N[N]CP(C)Oc1snnc1Cl + [H], 75.9
C-H: CC(CN=Cc1ccccc1)NN[CH]P(C)Oc1snnc1Cl + [H], 85.8
C-H: [CH2]P(CNNC(C)CN=Cc1ccccc1)Oc1snnc1Cl + [H], 98.4

## CC(CNC1CCCC1)C1CCCCC1

C-C: [CH3] + [CH](CNC1CCCC1)C1CCCCC1, 86.9
C-C: C[CH]C1CCCCC1 + [CH2]NC1CCCC1, 78.2
C-N: [CH2]C(C)C1CCCCC1 + [NH]C1CCCC1, 82.2
C-N: CC(C[NH])C1CCCCC1 + [CH]1CCCC1, 79.1
C-C: C[CH]CNC1CCCC1 + [CH]1CCCCC1, 85.2
C-H: [CH2]C(CNC1CCCC1)C1CCCCC1 + [H], 99.7
C-H: C[C](CNC1CCCC1)C1CCCCC1 + [H], 95.9
C-H: CC([CH]NC1CCCC1)C1CCCCC1 + [H], 90.7
N-H: CC(C[N]C1CCCC1)C1CCCCC1 + [H], 93.5
C-H: CC(CN[C]1CCCC1)C1CCCCC1 + [H], 89.5
C-H: CC(CNC1[CH]CCC1)C1CCCCC1 + [H], 96.8
C-H: CC(CNC1C[CH]CC1)C1CCCCC1 + [H], 95.9
C-H: CC(CNC1CCCC1)[C]1CCCCC1 + [H], 96.4
C-H: CC(CNC1CCCC1)C1[CH]CCCC1 + [H], 98.4
C-H: CC(CNC1CCCC1)C1C[CH]CCC1 + [H], 98.9
C-H: CC(CNC1CCCC1)C1CC[CH]CC1 + [H], 98.2

## CC(CNO)c1cc[nH]n1

C-C: [CH3] + ONC[CH]c1cc[nH]n1, 81.6
C-C: C[CH]c1cc[nH]n1 + [CH2]NO, 75.7
C-N: [CH2]C(C)c1cc[nH]n1 + [NH]O, 71.8
N-O: CC(C[NH])c1cc[nH]n1 + [OH], 63.9
C-C: C[CH]CNO + [c]1cc[nH]n1, 109.1
C-H: [CH2]C(CNO)c1cc[nH]n1 + [H], 101.8
C-H: CC([CH]NO)c1cc[nH]n1 + [H], 93.7
N-H: CC(C[N]O)c1cc[nH]n1 + [H], 82.3
O-H: CC(CN[O])c1cc[nH]n1 + [H], 74.6
C-H: CC(CNO)c1[c]c[nH]n1 + [H], 120.4
C-H: CC(CNO)c1c[c][nH]n1 + [H], 119.2
N-H: CC(CNO)C1=N[N]C=C1 + [H], 105.0

## CC(CO)C(=NO)C1CCCSC1

C-C: [CH3] + OC[CH]C(=NO)C1CCCSC1, 75.9
C-O: [CH2]C(C)C(=NO)C1CCCSC1 + [OH], 94.9
C-C: C[CH]CO + ON=[C]C1CCCSC1, 93.6
N-O: CC(CO)C(=[N])C1CCCSC1 + [OH], 59.4
C-C: CC([C]=NO)CO + [CH]1CCCSC1, 91.5
C-H: [CH2]C(CO)C(=NO)C1CCCSC1 + [H], 100.5
C-H: C[C](CO)C(=NO)C1CCCSC1 + [H], 88.8
C-H: CC([CH]O)C(=NO)C1CCCSC1 + [H], 94.5
O-H: CC(C[O])C(=NO)C1CCCSC1 + [H], 105.6
O-H: CC(CO)C(=N[O])C1CCCSC1 + [H], 83.6
C-H: CC(CO)C(=NO)[C]1CCCSC1 + [H], 88.8
C-H: CC(CO)C(=NO)C1[CH]CCSC1 + [H], 98.1
C-H: CC(CO)C(=NO)C1C[CH]CSC1 + [H], 97.3
C-H: CC(CO)C(=NO)C1CC[CH]SC1 + [H], 94.8
C-H: CC(CO)C(=NO)C1[CH]SCCC1 + [H], 94.4

## CC(CO)C(C)c1ccncn1

C-C: [CH3] + CC([CH]CO)c1ccncn1, 89.3
C-C: C[CH]C(C)c1ccncn1 + [CH2]O, 87.4
C-O: [CH2]C(C)C(C)c1ccncn1 + [OH], 96.3
C-C: C[CH]CO + C[CH]c1ccncn1, 78.2
C-C: CC([CH]c1ccncn1)CO + [CH3], 79.3
C-C: C[CH]C(C)CO + [c]1ccncn1, 100.3
C-H: [CH2]C(CO)C(C)c1ccncn1 + [H], 101.3
C-H: C[C](CO)C(C)c1ccncn1 + [H], 96.8
C-H: CC([CH]O)C(C)c1ccncn1 + [H], 93.5
O-H: CC(C[O])C(C)c1ccncn1 + [H], 106.5
C-H: C[C](c1ccncn1)C(C)CO + [H], 89.5
C-H: [CH2]C(c1ccncn1)C(C)CO + [H], 101.1
C-H: CC(CO)C(C)c1[c]cncn1 + [H], 113.5
C-H: CC(CO)C(C)c1c[c]ncn1 + [H], 107.0
C-H: CC(CO)C(C)c1ccn[c]n1 + [H], 108.9

## CC(CO)C1CNc2nnc(B(O)O)nc2C1

C-C: [CH3] + OC[CH]C1CNc2nnc(B(O)O)nc2C1, 87.9
C-C: C[CH]C1CNc2nnc(B(O)O)nc2C1 + [CH2]O, 84.3
C-O: [CH2]C(C)C1CNc2nnc(B(O)O)nc2C1 + [OH], 94.7
C-C: C[CH]CO + OB(O)c1nnc2c(n1)C[CH]CN2, 88.2
C-B: CC(CO)C1CNc2nn[c]nc2C1 + O[B]O, 119.0
B-O: CC(CO)C1CNc2nnc([B]O)nc2C1 + [OH], 152.5
C-H: [CH2]C(CO)C1CNc2nnc(B(O)O)nc2C1 + [H], 100.8
C-H: C[C](CO)C1CNc2nnc(B(O)O)nc2C1 + [H], 97.2
C-H: CC([CH]O)C1CNc2nnc(B(O)O)nc2C1 + [H], 95.2
O-H: CC(C[O])C1CNc2nnc(B(O)O)nc2C1 + [H], 104.9
C-H: CC(CO)[C]1CNc2nnc(B(O)O)nc2C1 + [H], 98.6
C-H: CC(CO)C1[CH]Nc2nnc(B(O)O)nc2C1 + [H], 90.4
N-H: CC(CO)C1C[N]c2nnc(B(O)O)nc2C1 + [H], 96.7
O-H: CC(CO)C1CNc2nnc(B([O])O)nc2C1 + [H], 117.8
C-H: CC(CO)C1[CH]c2nc(B(O)O)nnc2NC1 + [H], 85.8